Enthalpies of isomers, calculated (isolated molecules, 298.15 K)

C5H10O2Si (±0.4 kcal/mol):

isomer: relative enthalpy (kcal/mol)
C=CC[SiH2]CC(=O)O: 0.0
CC(=O)C[SiH2]C(C)=O: 9.7
C=C[SiH2]CC(=O)OC: 12.5
C=CC[SiH2]C(=O)OC: 19.8

C5H8N2O2 (±0.19 kcal/mol):

C=C(C)[C@H]1N[C@@H]1[N+](=O)[O-]: 0.0
C=C(C)[C@H]1N[C@H]1[N+](=O)[O-]: 2.6

C17H17BrN2O4 (±0.3 kcal/mol):

C#C[C@]1(O)OC[C@H]([N+](=O)[O-])[C@@H]2C[C@H](/N=C/c3ccccc3)[C@@H](Br)[C@@H]21: 0.0
C#C[C@]1(O)OC[C@H]([N+](=O)[O-])[C@@H]2C[C@H](/N=C/c3ccccc3)[C@H](Br)[C@H]21: 2.4
C#C[C@]1(O)OC[C@H]([N+](=O)[O-])[C@@H]2C[C@H](/N=C\c3ccccc3)[C@@H](Br)[C@@H]21: 5.6
C#C[C@]1(O)OC[C@H]([N+](=O)[O-])[C@@H]2C[C@H](/N=C\c3ccccc3)[C@H](Br)[C@@H]21: 11.2

C4H5N3 (±0.3 kcal/mol):

Cc1ncncn1: 0.0
C=Cc1ncn[nH]1: 17.4
C=Cc1nnc[nH]1: 23.0
Cc1nccnn1: 27.0
c1nc2c([nH]1)NC2: 60.1

C8H9F3O3 (±0.2 kcal/mol):

O[C@@H](Cc1ccco1)[C@@H](O)C(F)(F)F: 0.0
O[C@H](Cc1ccco1)[C@@H](O)C(F)(F)F: 1.4

C10H7F3O (±0.2 kcal/mol):

O=C/C=C/c1ccc(C(F)(F)F)cc1: 0.0
O=C/C=C\c1ccc(C(F)(F)F)cc1: 5.2

C4H10N2 (±0.3 kcal/mol):

CN1CCNC1: 0.0
NNC1CCC1: 25.0

C16H20N2 (±0.8 kcal/mol):

c1ccc2nc(CNC3CCCCC3)ccc2c1: 0.0
C[C@H](c1cc2ccccc2[nH]1)[C@@]12CCNC[C@@H]1C2: 20.4
C=C[C@H](N/C=C/c1ccc(C#N)cc1)C(C)(C)C: 32.3